Computed electron affinities of radicals (isolated molecules, 298.15 K, machine-learned potential, ±0.02 eV):

radical,anion,electron affinity (eV)
NC[C](O)C(=O)OCS,NC[C-](O)C(=O)OCS,1.575
C=CCC([O])C=CCN,C=CCC([O-])C=CCN,2.296
NCC([O])C(=O)OCS,NCC([O-])C(=O)OCS,2.666
NCC(O)C(=O)OC[S],NCC(O)C(=O)OC[S-],2.832